Calculated positions (pm), relaxed molecules. Atoms in the order of the SMILES, hydrogens last

## C=C(C)[C@H](O)/C=C\C(=O)S

20
C=C(C)[C@H](O)/C=C\C(=O)S
C 76.6 -206.5 158.8
C -12.6 -110.0 136.3
C -150.3 -109.7 195.4
C 21.4 5.1 45.6
O -20.3 125.2 108.5
C -45.8 -12.4 -89.2
C -20.7 59.1 -199.7
C 77.2 169.3 -205.4
O 126.5 224.3 -109.3
S 117.4 215.5 -372.4
H 52.4 -291.8 220.6
H 175.9 -202.3 116.1
H -226.6 -102.0 117.7
H -162.8 -23.2 260.2
H -168.1 -200.4 252.7
H 129.6 6.9 29.7
H 21.1 196.0 57.8
H -119.6 -91.5 -97.0
H -72.2 36.0 -292.0
H 201.3 312.5 -334.5

Bonds of each atom but hydrogen, with their lengths:
C1: C2 133.3, H11 108.1, H12 108.2
C2: C1 133.3, C3 149.8, C4 150.4
C3: C2 149.8, H13 109.2, H14 108.8, H15 108.8
C4: C2 150.4, O5 141.8, C6 151.6, H16 109.4
O5: C4 141.8, H17 96.4
C6: C4 151.6, C7 134.0, H18 108.5
C7: C6 134.0, C8 147.5, H19 108.2
C8: C7 147.5, O9 121.2, S10 177.9
O9: C8 121.2
S10: C8 177.9, H20 133.7

Double bonds: C1=C2, C6=C7, C8=O9

Angles: C1–C2–C3 123°, C1–C2–C4 120°, C3–C2–C4 116°, C2–C4–O5 108°, C2–C4–C6 110°, O5–C4–C6 111°, C4–C6–C7 126°, C6–C7–C8 124°, C7–C8–O9 125°, C7–C8–S10 112°, O9–C8–S10 122°

## COC(=O)C[C@H](Br)C=O

16
COC(=O)C[C@H](Br)C=O
C -166.4 -54.6 -232.1
O -36.3 -35.4 -174.8
C -37.0 20.3 -53.5
O -137.0 53.0 5.3
C 103.1 40.4 -1.4
C 98.7 66.6 147.2
Br 274.9 117.0 214.5
C 58.7 -55.0 227.5
O 38.5 -162.4 177.0
H -149.0 -101.2 -328.3
H -226.2 -118.8 -168.2
H -216.5 41.1 -244.1
H 163.3 -47.2 -24.0
H 146.8 125.5 -53.5
H 33.6 150.0 172.1
H 50.8 -39.3 336.2

Bonds of each atom but hydrogen, with their lengths:
C1: O2 143.5, H10 108.3, H11 108.5, H12 108.7
O2: C1 143.5, C3 133.5
C3: O2 133.5, O4 120.5, C5 150.8
O4: C3 120.5
C5: C3 150.8, C6 151.0, H13 108.7, H14 108.9
C6: C5 151.0, Br7 195.2, C8 151.1, H15 108.7
Br7: C6 195.2
C8: C6 151.1, O9 120.4, H16 110.1
O9: C8 120.4

Double bonds: C3=O4, C8=O9

Angles: C1–O2–C3 114°, O2–C3–O4 124°, O2–C3–C5 111°, O4–C3–C5 124°, C3–C5–C6 110°, C5–C6–Br7 111°, C5–C6–C8 113°, Br7–C6–C8 105°, C6–C8–O9 123°

## N#Cc1ccc([C@H]2C=C2CN)cc1

23
N#Cc1ccc([C@H]2C=C2CN)cc1
N 36.5 -521.4 -218.5
C 31.9 -422.5 -158.4
C 26.3 -300.0 -84.0
C 74.1 -181.7 -140.6
C 68.5 -63.5 -68.5
C 15.3 -60.7 60.7
C 7.5 65.6 139.1
C 104.8 178.3 115.5
C -14.6 197.8 69.7
C -114.1 278.7 -4.8
N -65.4 404.7 -58.6
C -31.9 -179.9 116.0
C -26.9 -298.9 45.0
H 115.2 -183.2 -240.6
H 105.9 27.9 -112.6
H -33.4 52.0 239.0
H 206.8 209.2 128.7
H -198.9 298.8 61.0
H -153.4 218.1 -86.5
H -29.2 462.7 16.0
H 11.4 387.9 -122.2
H -73.3 -179.2 216.0
H -63.5 -390.6 88.6

Bonds of each atom but hydrogen, with their lengths:
N1: C2 115.8
C2: N1 115.8, C3 143.4
C3: C2 143.4, C4 139.6, C13 139.5
C4: C3 139.6, C5 138.6, H14 108.1
C5: C4 138.6, C6 139.8, H15 108.2
C6: C5 139.8, C7 148.9, C12 139.6
C7: C6 148.9, C8 150.7, C9 150.9, H16 108.8
C8: C7 150.7, C9 129.4, H17 107.4
C9: C7 150.9, C8 129.4, C10 148.3
C10: C9 148.3, N11 145.4, H18 109.2, H19 109.0
N11: C10 145.4, H20 101.2, H21 101.1
C12: C6 139.6, C13 138.7, H22 108.2
C13: C3 139.5, C12 138.7, H23 107.9

Double bond: C8=C9
Triple bond: N1#C2
Aromatic bonds: C3:C4, C3:C13, C4:C5, C5:C6, C6:C12, C12:C13

Angles: N1–C2–C3 180°, C2–C3–C4 120°, C2–C3–C13 120°, C4–C3–C13 120°, C3–C4–C5 120°, C4–C5–C6 121°, C5–C6–C7 122°, C5–C6–C12 119°, C7–C6–C12 120°, C6–C7–C8 121°, C6–C7–C9 121°, C8–C7–C9 51°, C7–C8–C9 65°, C7–C9–C8 65°, C7–C9–C10 144°, C8–C9–C10 152°, C9–C10–N11 116°, C6–C12–C13 121°, C3–C13–C12 120°

## C=CCO/C=C\C(F)F

17
C=CCO/C=C\C(F)F
C 214.2 86.8 -32.5
C 155.6 164.5 58.1
C 27.7 131.8 128.7
O -30.4 9.5 85.9
C -97.1 16.7 -31.7
C -144.2 -91.2 -94.1
C -124.4 -228.7 -43.0
F -55.3 -303.4 -134.2
F -244.7 -291.2 -26.8
H 306.8 116.7 -79.2
H 171.4 -8.0 -61.9
H 200.5 259.1 86.2
H -44.6 213.1 115.8
H 45.2 120.4 235.5
H -111.0 116.4 -72.1
H -198.9 -79.4 -186.3
H -70.9 -232.9 51.5

Bonds of each atom but hydrogen, with their lengths:
C1: C2 133.0, H10 107.9, H11 108.1
C2: C1 133.0, C3 149.7, H12 108.4
C3: C2 149.7, O4 142.0, H13 109.6, H14 108.8
O4: C3 142.0, C5 135.4
C5: O4 135.4, C6 133.2, H15 108.5
C6: C5 133.2, C7 148.0, H16 107.9
C7: C6 148.0, F8 136.6, F9 136.5, H17 108.7
F8: C7 136.6
F9: C7 136.5

Double bonds: C1=C2, C5=C6

Angles: C1–C2–C3 125°, C2–C3–O4 113°, C3–O4–C5 115°, O4–C5–C6 123°, C5–C6–C7 123°, C6–C7–F8 110°, C6–C7–F9 110°, F8–C7–F9 106°

## COCCOC(=O)CCC(C)=O

26
COCCOC(=O)CCC(C)=O
C 334.8 40.2 65.1
O 249.4 94.4 164.0
C 206.9 -0.8 258.5
C 102.8 -96.9 205.1
O -14.9 -24.2 168.1
C -31.4 1.3 37.4
O 40.3 -40.4 -50.0
C -150.7 90.3 15.1
C -191.9 90.8 -130.5
C -244.4 -44.0 -175.3
C -257.1 -64.7 -323.8
O -275.0 -129.7 -95.4
H 372.1 123.9 6.7
H 281.5 -28.1 -1.1
H 419.3 -11.6 111.3
H 292.1 -58.8 296.1
H 164.1 55.7 341.2
H 72.4 -165.6 283.9
H 138.8 -153.5 119.6
H -122.8 190.4 48.4
H -231.6 55.8 79.1
H -271.1 164.1 -147.8
H -108.3 118.9 -194.7
H -306.6 20.6 -370.3
H -311.7 -156.1 -344.2
H -157.0 -71.6 -366.6

Bonds of each atom but hydrogen, with their lengths:
C1: O2 141.5, H13 108.7, H14 109.0, H15 109.4
O2: C1 141.5, C3 140.7
C3: O2 140.7, C4 151.4, H16 109.7, H17 108.9
C4: C3 151.4, O5 143.2, H18 108.9, H19 108.7
O5: C4 143.2, C6 134.2
C6: O5 134.2, O7 120.5, C8 150.5
O7: C6 120.5
C8: C6 150.5, C9 151.3, H20 109.1, H21 108.8
C9: C8 151.3, C10 151.4, H22 109.3, H23 109.1
C10: C9 151.4, C11 150.5, O12 121.1
C11: C10 150.5, H24 109.0, H25 108.4, H26 109.1
O12: C10 121.1

Double bonds: C6=O7, C10=O12

Angles: C1–O2–C3 113°, O2–C3–C4 114°, C3–C4–O5 110°, C4–O5–C6 117°, O5–C6–O7 125°, O5–C6–C8 111°, O7–C6–C8 125°, C6–C8–C9 111°, C8–C9–C10 112°, C9–C10–C11 116°, C9–C10–O12 121°, C11–C10–O12 122°

## C=Cc1cccc(C(=O)OC)c1

22
C=Cc1cccc(C(=O)OC)c1
C 329.0 -148.2 124.8
C 208.5 -164.5 180.0
C 82.0 -107.2 131.8
C -35.4 -132.0 203.4
C -157.4 -79.4 162.2
C -164.3 -0.7 48.2
C -47.8 24.5 -24.4
C -48.2 107.7 -147.7
O 49.3 129.8 -215.3
O -170.0 156.7 -176.0
C -174.8 237.4 -294.0
C 73.9 -28.3 17.0
H 416.0 -194.9 168.3
H 344.4 -88.7 35.9
H 200.2 -225.4 269.3
H -30.7 -193.1 292.6
H -246.8 -99.9 219.2
H -258.3 40.8 15.1
H -107.6 322.3 -284.5
H -145.9 179.0 -381.0
H -277.6 270.5 -302.5
H 161.4 -6.2 -42.3

Bonds of each atom but hydrogen, with their lengths:
C1: C2 133.5, H13 107.9, H14 108.1
C2: C1 133.5, C3 147.0, H15 108.4
C3: C2 147.0, C4 139.7, C12 139.5
C4: C3 139.7, C5 139.1, H16 108.2
C5: C4 139.1, C6 138.7, H17 108.0
C6: C5 138.7, C7 139.6, H18 108.0
C7: C6 139.6, C8 148.7, C12 139.0
C8: C7 148.7, O9 120.7, O10 134.3
O9: C8 120.7
O10: C8 134.3, C11 143.0
C11: O10 143.0, H19 108.7, H20 108.7, H21 108.3
C12: C3 139.5, C7 139.0, H22 108.0

Double bonds: C1=C2, C8=O9
Aromatic bonds: C3:C4, C3:C12, C4:C5, C5:C6, C6:C7, C7:C12

Angles: C1–C2–C3 126°, C2–C3–C4 119°, C2–C3–C12 123°, C4–C3–C12 118°, C3–C4–C5 121°, C4–C5–C6 120°, C5–C6–C7 119°, C6–C7–C8 122°, C6–C7–C12 120°, C8–C7–C12 118°, C7–C8–O9 124°, C7–C8–O10 112°, O9–C8–O10 123°, C8–O10–C11 114°, C3–C12–C7 121°

## C=CCC[C@H](Br)NC(C)=O

22
C=CCC[C@H](Br)NC(C)=O
C -188.3 -283.9 -40.0
C -69.6 -252.1 -91.4
C -47.7 -142.1 -190.8
C 38.9 -29.7 -134.1
C -18.2 35.7 -10.1
Br -193.9 119.7 -54.6
N 69.5 132.3 44.4
C 67.3 162.7 178.9
C 153.7 279.7 218.3
O 4.0 96.8 258.5
H -198.7 -363.2 32.6
H -277.9 -230.7 -69.2
H 18.6 -306.4 -59.0
H 2.5 -181.8 -279.2
H -143.8 -102.0 -223.1
H 136.5 -69.8 -105.2
H 56.1 46.5 -210.5
H -44.4 -35.3 67.5
H 108.6 200.4 -18.5
H 143.6 362.4 148.2
H 258.2 248.7 219.8
H 124.9 312.0 317.6

Bonds of each atom but hydrogen, with their lengths:
C1: C2 133.2, H11 108.0, H12 108.2
C2: C1 133.2, C3 149.9, H13 108.5
C3: C2 149.9, C4 152.8, H14 109.1, H15 109.0
C4: C3 152.8, C5 151.4, H16 109.4, H17 109.3
C5: C4 151.4, Br6 199.8, N7 141.4, H18 108.4
Br6: C5 199.8
N7: C5 141.4, C8 137.9, H19 100.6
C8: N7 137.9, C9 150.7, O10 121.2
C9: C8 150.7, H20 108.9, H21 109.0, H22 108.3
O10: C8 121.2

Double bonds: C1=C2, C8=O10

Angles: C1–C2–C3 124°, C2–C3–C4 112°, C3–C4–C5 114°, C4–C5–Br6 109°, C4–C5–N7 112°, Br6–C5–N7 110°, C5–N7–C8 121°, N7–C8–C9 115°, N7–C8–O10 122°, C9–C8–O10 123°

## Cc1ccc(-c2ccc(CN)cc2)cc1

30
Cc1ccc(-c2ccc(CN)cc2)cc1
C -16.6 505.8 196.1
C -11.8 367.0 138.7
C -30.4 344.8 2.4
C -23.6 216.8 -51.2
C 2.2 106.4 30.3
C 9.6 -30.0 -26.1
C -77.3 -70.6 -127.6
C -70.2 -199.1 -180.3
C 23.5 -290.8 -133.3
C 27.3 -432.0 -185.8
N -44.9 -530.3 -104.4
C 110.8 -250.1 -32.3
C 103.9 -121.9 20.6
C 20.7 128.5 167.0
C 13.6 256.6 220.1
H 83.9 546.9 206.7
H -73.3 572.8 131.8
H -62.8 505.9 294.7
H -49.9 429.0 -62.8
H -36.4 202.7 -157.7
H -152.3 -1.8 -164.3
H -138.8 -228.5 -258.7
H 130.9 -465.5 -193.6
H -14.6 -434.7 -286.3
H -141.4 -501.2 -94.4
H -6.5 -531.3 -10.8
H 185.8 -319.0 4.3
H 174.3 -91.6 97.0
H 38.0 44.3 232.8
H 26.8 270.9 326.6

Bonds of each atom but hydrogen, with their lengths:
C1: C2 150.3, H16 109.1, H17 108.8, H18 108.9
C2: C1 150.3, C3 139.3, C15 139.5
C3: C2 139.3, C4 138.9, H19 108.3
C4: C3 138.9, C5 139.6, H20 108.2
C5: C4 139.6, C6 147.8, C14 139.7
C6: C5 147.8, C7 139.7, C13 139.7
C7: C6 139.7, C8 139.1, H21 108.2
C8: C7 139.1, C9 139.3, H22 108.2
C9: C8 139.3, C10 150.7, C12 139.6
C10: C9 150.7, N11 146.6, H23 109.2, H24 108.9
N11: C10 146.6, H25 101.3, H26 101.2
C12: C9 139.6, C13 138.9, H27 108.2
C13: C6 139.7, C12 138.9, H28 108.2
C14: C5 139.7, C15 138.9, H29 108.3
C15: C2 139.5, C14 138.9, H30 108.3

Aromatic bonds: C2:C3, C2:C15, C3:C4, C4:C5, C5:C14, C6:C7, C6:C13, C7:C8, C8:C9, C9:C12, C12:C13, C14:C15

Angles: C1–C2–C3 121°, C1–C2–C15 121°, C3–C2–C15 118°, C2–C3–C4 121°, C3–C4–C5 121°, C4–C5–C6 121°, C4–C5–C14 118°, C6–C5–C14 121°, C5–C6–C7 121°, C5–C6–C13 121°, C7–C6–C13 118°, C6–C7–C8 121°, C7–C8–C9 121°, C8–C9–C10 121°, C8–C9–C12 118°, C10–C9–C12 121°, C9–C10–N11 115°, C9–C12–C13 121°, C6–C13–C12 121°, C5–C14–C15 121°, C2–C15–C14 121°